# Conformers, computed (gas phase, atoms numbered as in the SMILES, hydrogens last, ±0.4 kJ/mol)

## CC(C)[C@@]12CC[C@]1(Oc1cnncn1)[C@@H](C=O)CCS2

{"conformer": "1", "shape": "C1-C2-C4-C5 60°; C6-C7-O8-C9 -65°; C7-O8-C9-C10 173°; C7-C15-C16-O17 136°; C2 on C4 axial; C5 on C4 axial; C6 on C7 axial; O8 on C7 equatorial; C16 on C15 axial", "energy_above_the_lowest_kj_per_mol": 0.0}
{"conformer": "2", "shape": "C1-C2-C4-C5 64°; C6-C7-O8-C9 -51°; C7-O8-C9-C10 177°; C7-C15-C16-O17 124°", "energy_above_the_lowest_kj_per_mol": 2.4}
{"conformer": "3", "shape": "C1-C2-C4-C5 -49°; C6-C7-O8-C9 -51°; C7-O8-C9-C10 178°; C7-C15-C16-O17 125°", "energy_above_the_lowest_kj_per_mol": 5.5}
{"conformer": "4", "shape": "C1-C2-C4-C5 64°; C6-C7-O8-C9 -47°; C7-O8-C9-C10 173°; C7-C15-C16-O17 -100°", "energy_above_the_lowest_kj_per_mol": 6.1}
{"conformer": "5", "shape": "C1-C2-C4-C5 -48°; C6-C7-O8-C9 -50°; C7-O8-C9-C10 177°; C7-C15-C16-O17 123°", "energy_above_the_lowest_kj_per_mol": 9.8}

## CC(C)[C@@]12CC[C@]1(Oc1cnncn1)[C@H](C=O)CCS2

{"conformer": "1", "shape": "C1-C2-C4-C5 63°; C6-C7-O8-C9 -67°; C7-O8-C9-C10 178°; C7-C15-C16-O17 -137°", "energy_above_the_lowest_kj_per_mol": 0.0}
{"conformer": "2", "shape": "C1-C2-C4-C5 -174°; C6-C7-O8-C9 -58°; C7-O8-C9-C10 177°; C7-C15-C16-O17 53°", "energy_above_the_lowest_kj_per_mol": 1.2}
{"conformer": "3", "shape": "C1-C2-C4-C5 175°; C6-C7-O8-C9 178°; C7-O8-C9-C10 177°; C7-C15-C16-O17 126°; C2 on C4 axial; C5 on C4 axial; C6 on C7 axial; O8 on C7 equatorial; C16 on C15 equatorial", "energy_above_the_lowest_kj_per_mol": 1.6}
{"conformer": "4", "shape": "C1-C2-C4-C5 74°; C6-C7-O8-C9 168°; C7-O8-C9-C10 -179°; C7-C15-C16-O17 -117°", "energy_above_the_lowest_kj_per_mol": 7.7}
{"conformer": "5", "shape": "C1-C2-C4-C5 61°; C6-C7-O8-C9 -57°; C7-O8-C9-C10 176°; C7-C15-C16-O17 -124°", "energy_above_the_lowest_kj_per_mol": 8.2}

## C#CCC(=O)OOC(C)=O

{"conformer": "1", "shape": "C2-C3-C4-O5 24°; C3-C4-O6-O7 -176°; C4-O6-O7-C8 78°; O6-O7-C8-C9 -177°", "energy_above_the_lowest_kj_per_mol": 0.0}
{"conformer": "2", "shape": "C2-C3-C4-O5 131°; C3-C4-O6-O7 -179°; C4-O6-O7-C8 79°; O6-O7-C8-C9 -178°", "energy_above_the_lowest_kj_per_mol": 1.3}

## CC(C)(CCl)N1CC[C@@H](C(N)=O)C1

{"conformer": "1", "shape": "C1-C2-C4-Cl5 -179°; C1-C2-N6-C7 69°; C8-C9-C10-N11 67°; C9-C10-N11-H27 10°; hydrogen bond N11-H···N6 2.22 Å", "energy_above_the_lowest_kj_per_mol": 0.0}
{"conformer": "2", "shape": "C1-C2-C4-Cl5 -59°; C1-C2-N6-C7 -55°; C8-C9-C10-N11 66°; C9-C10-N11-H27 177°; hydrogen bond N11-H···N6 2.17 Å", "energy_above_the_lowest_kj_per_mol": 6.8}
{"conformer": "3", "shape": "C1-C2-C4-Cl5 42°; C1-C2-N6-C7 56°; C8-C9-C10-N11 67°; C9-C10-N11-H27 4°; hydrogen bond N11-H···N6 2.19 Å", "energy_above_the_lowest_kj_per_mol": 11.3}
{"conformer": "4", "shape": "C1-C2-C4-Cl5 -177°; C1-C2-N6-C7 -58°; C8-C9-C10-N11 -144°; C9-C10-N11-H27 -178°", "energy_above_the_lowest_kj_per_mol": 12.9}
{"conformer": "5", "shape": "C1-C2-C4-Cl5 -177°; C1-C2-N6-C7 -56°; C8-C9-C10-N11 -113°; C9-C10-N11-H27 179°", "energy_above_the_lowest_kj_per_mol": 13.0}

## C#CO[C@@H]1C[C@H](CO)NCCC[C@@H]1S

{"conformer": "1", "shape": "C2-O3-C4-C5 -73°; C5-C6-C7-O8 179°; C6-C7-O8-H22 177°; C12-C13-S14-H31 -67°", "energy_above_the_lowest_kj_per_mol": 0.0}
{"conformer": "2", "shape": "C2-O3-C4-C5 -64°; C5-C6-C7-O8 179°; C6-C7-O8-H22 37°; C12-C13-S14-H31 177°; hydrogen bond O8-H···N9 2.18 Å", "energy_above_the_lowest_kj_per_mol": 3.7}
{"conformer": "3", "shape": "C2-O3-C4-C5 -167°; C5-C6-C7-O8 -176°; C6-C7-O8-H22 43°; C12-C13-S14-H31 62°; hydrogen bond O8-H···N9 2.14 Å", "energy_above_the_lowest_kj_per_mol": 5.7}
{"conformer": "4", "shape": "C2-O3-C4-C5 -72°; C5-C6-C7-O8 180°; C6-C7-O8-H22 -76°; C12-C13-S14-H31 81°", "energy_above_the_lowest_kj_per_mol": 6.8}
{"conformer": "5", "shape": "C2-O3-C4-C5 -168°; C5-C6-C7-O8 63°; C6-C7-O8-H22 -75°; C12-C13-S14-H31 175°", "energy_above_the_lowest_kj_per_mol": 7.4}